Bonds broken and formed (computed, isolated molecules, 298.15 K, bond dissociation enthalpies in kJ/mol, machine-learned potential, ±2 kJ/mol)

CCC1COCO1 + BrBr -> Br + BrCCC1COCO1; broken H-C in CCC1COCO1 426.0, Br-Br in BrBr 192.5; formed H-Br in Br 364.7, C-Br in BrCCC1COCO1 300.6; ΔH 618.5 - 665.3 = -46.8 kJ/mol